Distorted molecules, calculated positions (Å) and forces (eV/Å, ±0.009). Atoms in the order of the SMILES, hydrogens last

CSCO[SiH2]CC(=O)O:

Energy above the relaxed shape: 3.594 eV

Positions:
C1 2.649 1.373 1.217
S2 1.649 1.567 -0.401
C3 1.463 -0.370 -0.329
O4 0.665 -0.818 0.419
Si5 -0.804 -0.286 0.992
C6 -1.807 0.261 -0.434
C7 -2.045 -0.739 -1.569
O8 -1.122 -0.898 -2.428
O9 -3.164 -1.630 -1.362
H10 2.823 2.479 1.610
H11 1.985 0.961 2.136
H12 3.578 0.891 1.156
H13 1.121 -0.560 -1.485
H14 2.359 -0.784 -0.479
H15 -0.662 0.887 1.889
H16 -1.479 -1.509 1.665
H17 -1.407 1.186 -0.761
H18 -2.847 0.585 -0.111
H19 -2.919 -2.258 -1.949

Forces:
C1 -3.225 3.787 2.648
S2 1.433 -2.327 2.322
C3 2.829 6.305 -12.789
O4 -8.166 -4.498 9.376
Si5 0.064 -1.262 0.609
C6 -3.694 -0.289 -0.688
C7 3.351 -0.812 -0.532
O8 -4.323 -0.098 2.452
O9 1.772 5.266 1.970
H10 -0.055 -2.140 -0.935
H11 1.384 0.458 -2.434
H12 1.006 -0.818 -0.515
H13 0.305 0.722 1.781
H14 4.043 -1.379 1.007
H15 0.034 -0.332 -0.048
H16 0.766 1.028 -0.447
H17 0.802 0.640 -0.893
H18 1.043 -0.534 0.259
H19 0.632 -3.719 -3.142

CP(C)C(=O)CC(=O)OC(F)(F)F:

Energy above the relaxed shape: 7.466 eV

Positions:
C1 -1.287 -1.869 -1.833
P2 -1.532 -0.110 -1.454
C3 -0.935 0.629 -3.080
C4 -0.133 0.266 -0.544
O5 0.607 0.997 -0.485
C6 0.168 -0.606 0.783
C7 1.176 -0.218 1.601
O8 2.222 -0.569 1.853
O9 0.506 0.884 2.710
C10 1.335 1.474 3.260
F11 1.899 0.763 4.374
F12 0.691 2.399 4.060
F13 2.491 2.266 2.801
H14 -1.975 -2.290 -2.733
H15 -1.581 -2.451 -0.941
H16 -0.189 -2.171 -2.213
H17 -0.088 0.126 -3.284
H18 -1.886 0.788 -3.751
H19 -0.777 1.772 -2.968
H20 0.500 -1.718 0.542
H21 -1.045 -0.737 1.164

Forces:
C1 0.849 -2.488 -2.194
P2 -2.923 0.376 -3.222
C3 -5.317 4.580 1.386
C4 -10.032 -15.729 3.937
O5 15.365 18.966 -2.698
C6 -7.829 -6.976 -2.413
C7 -1.041 2.190 3.691
O8 3.088 -0.541 0.148
O9 -4.764 -5.808 -8.585
C10 7.273 7.390 11.034
F11 0.846 -0.652 -1.852
F12 -0.217 1.405 -0.778
F13 -2.662 -2.478 -0.585
H14 1.287 1.450 2.143
H15 0.389 0.044 -0.485
H16 -2.272 0.743 1.129
H17 2.544 -1.536 -1.880
H18 2.130 -1.525 0.582
H19 0.468 -1.862 0.408
H20 -0.920 1.999 0.111
H21 3.740 0.452 0.124